Distorted molecules: computed positions (Å) and forces (eV/Å, ±0.009); atoms in the order of the SMILES, hydrogens last

NC(=O)[C@@H](O)[C@H](O)CC(F)F:

Energy above the relaxed shape: 4.147 eV

Positions:
N1 -2.273 -0.947 0.736
C2 -1.312 -1.554 -0.004
O3 -1.444 -2.433 -0.669
C4 0.096 -1.301 0.721
O5 1.004 -2.070 -0.134
C6 0.654 0.154 0.590
O7 -0.095 0.752 1.489
C8 0.422 0.726 -0.914
C9 1.275 1.966 -1.139
F10 0.929 2.914 -0.134
F11 0.936 2.563 -2.086
H12 -2.077 -0.129 1.391
H13 -3.262 -0.861 0.457
H14 0.137 -1.663 1.679
H15 0.324 -2.724 -0.571
H16 1.729 0.185 0.662
H17 0.197 1.882 1.571
H18 -0.674 0.990 -0.885
H19 0.681 -0.163 -1.691
H20 2.431 1.727 -1.119

Forces:
N1 -2.394 3.151 1.279
C2 2.071 7.555 10.089
O3 -1.444 -8.006 -7.822
C4 2.290 0.675 -6.214
O5 -2.313 -1.592 -0.010
C6 -0.147 -2.351 -4.171
O7 -0.237 8.027 3.528
C8 -0.185 -2.510 0.943
C9 2.955 -5.360 8.424
F10 0.873 -0.688 1.427
F11 -2.459 5.224 -10.714
H12 0.507 -1.771 -1.614
H13 0.966 -0.787 -0.243
H14 -0.266 -0.651 2.417
H15 2.045 1.436 0.822
H16 0.569 -0.239 0.980
H17 -1.283 -4.995 -0.527
H18 1.076 -0.064 -0.685
H19 -0.611 2.288 1.727
H20 -2.015 0.659 0.366

COc1ccc(/C=C/OCCCl)cc1:

Energy above the relaxed shape: 2.659 eV

Positions:
C1 -1.556 -5.111 -0.471
O2 -0.726 -4.399 0.545
C3 -0.551 -3.093 0.481
C4 -0.932 -2.342 -0.751
C5 -0.635 -0.904 -0.720
C6 -0.034 -0.318 0.316
C7 0.295 1.085 0.264
C8 0.507 1.763 -0.895
O9 0.731 3.110 -0.963
C10 0.830 3.907 0.129
C11 1.205 5.199 -0.267
Cl12 1.352 6.308 1.228
C13 0.539 -1.098 1.318
C14 0.154 -2.481 1.372
H15 -0.960 -4.992 -1.422
H16 -2.460 -4.659 -0.655
H17 -1.516 -6.072 -0.215
H18 -1.525 -2.786 -1.487
H19 -1.103 -0.380 -1.526
H20 0.526 1.610 1.134
H21 0.369 1.283 -1.890
H22 1.788 3.541 0.751
H23 -0.010 3.748 0.780
H24 2.037 5.430 -0.791
H25 0.327 5.698 -0.783
H26 1.044 -0.628 2.191
H27 0.554 -3.037 2.318

Forces:
C1 4.732 4.295 -1.370
O2 -1.578 -2.667 0.158
C3 -2.795 -0.054 -7.375
C4 1.851 2.311 4.081
C5 -2.991 -5.004 -2.289
C6 2.630 1.030 1.552
C7 0.432 1.041 -2.217
C8 -0.935 -0.345 0.693
O9 -0.113 -1.160 -3.057
C10 3.486 -4.523 3.725
C11 -4.534 5.455 0.751
Cl12 0.011 -0.827 -0.630
C13 -1.673 -1.253 0.898
C14 4.713 2.783 6.461
H15 -0.650 -0.293 0.677
H16 -2.306 0.785 0.220
H17 -0.371 -3.573 1.279
H18 -0.587 -0.385 -1.100
H19 0.113 0.629 -0.302
H20 0.112 0.572 1.563
H21 0.315 0.761 0.848
H22 -1.897 0.297 -0.668
H23 -0.596 0.702 0.351
H24 2.711 -0.282 -1.574
H25 1.080 -0.500 0.245
H26 -0.255 -0.530 -0.937
H27 -0.903 0.730 -1.980

CC(=O)O[C@@H](CCO)S(C)(=O)=O:

Energy above the relaxed shape: 1.646 eV

Positions:
C1 1.194 -2.898 1.705
C2 1.478 -1.610 0.979
O3 2.561 -1.148 0.966
O4 0.363 -1.235 0.430
C5 0.479 0.132 -0.141
C6 -0.016 0.097 -1.598
C7 -0.053 1.478 -2.265
O8 -1.090 2.282 -2.072
S9 -0.285 1.195 1.009
C10 -2.025 0.788 0.812
O11 0.057 0.787 2.327
O12 -0.166 2.549 0.517
H13 2.108 -3.356 1.992
H14 0.545 -3.676 1.100
H15 0.656 -2.688 2.634
H16 1.541 0.425 -0.114
H17 -1.022 -0.406 -1.620
H18 0.519 -0.574 -2.245
H19 0.009 1.111 -3.491
H20 0.970 1.933 -2.120
H21 -0.809 2.745 -1.191
H22 -2.631 1.255 1.529
H23 -2.398 1.054 -0.175
H24 -2.247 -0.272 0.952

Forces:
C1 -1.698 -1.664 -0.546
C2 -0.184 -4.144 2.033
O3 1.564 1.891 -0.609
O4 -1.146 3.333 -1.861
C5 1.154 -1.893 -1.266
C6 -2.225 0.148 1.049
C7 3.548 -3.288 -4.841
O8 -0.631 2.549 3.083
S9 -3.505 0.200 -0.092
C10 0.201 -1.148 -1.161
O11 0.854 0.353 0.252
O12 0.771 -0.196 0.410
H13 0.791 -0.408 0.055
H14 1.276 1.770 1.063
H15 -0.118 0.115 -0.237
H16 -0.258 -0.120 0.064
H17 0.539 0.823 0.181
H18 1.106 -0.187 0.302
H19 -0.412 1.383 3.044
H20 -0.982 -0.046 0.014
H21 -1.305 -0.765 -2.033
H22 -0.329 1.169 1.178
H23 0.331 0.222 -0.059
H24 0.656 -0.100 -0.022

CC(=O)OBCOc1ccccc1:

Energy above the relaxed shape: 0.352 eV

Positions:
C1 4.358 1.765 -1.901
C2 3.061 1.226 -1.387
O3 2.314 0.503 -1.981
O4 2.825 1.670 -0.110
B5 1.713 1.342 0.633
C6 0.556 0.410 0.138
O7 -0.407 0.312 1.180
C8 -1.498 -0.468 0.945
C9 -1.721 -1.177 -0.231
C10 -2.878 -1.948 -0.355
C11 -3.805 -2.016 0.673
C12 -3.572 -1.297 1.846
C13 -2.429 -0.530 1.985
H14 4.344 2.850 -1.843
H15 5.167 1.416 -1.263
H16 4.514 1.437 -2.921
H17 1.692 1.832 1.714
H18 0.896 -0.461 -0.102
H19 0.101 0.805 -0.778
H20 -1.017 -1.139 -1.048
H21 -3.045 -2.497 -1.271
H22 -4.698 -2.613 0.566
H23 -4.287 -1.338 2.656
H24 -2.233 0.032 2.887

Forces:
C1 -0.017 0.002 0.038
C2 0.009 -0.005 -0.013
O3 -0.009 -0.020 0.010
O4 0.022 -0.008 0.016
B5 -0.035 0.135 0.018
C6 -1.983 5.270 1.283
O7 -0.152 0.006 0.142
C8 0.046 0.030 0.012
C9 -0.022 -0.003 0.013
C10 0.013 0.017 0.015
C11 0.001 0.030 0.024
C12 -0.006 -0.028 -0.030
C13 0.015 0.013 0.005
H14 0.004 0.015 -0.008
H15 -0.002 -0.001 0.000
H16 0.000 -0.009 -0.022
H17 0.009 0.002 0.000
H18 2.114 -5.554 -1.495
H19 -0.019 0.142 0.029
H20 0.022 -0.006 -0.013
H21 -0.004 -0.010 -0.017
H22 -0.001 -0.009 -0.003
H23 -0.004 0.000 0.008
H24 -0.001 -0.007 -0.011

CC(=O)C[C@H]1CC[C@H](O)CC1:

Energy above the relaxed shape: 11.474 eV

Positions:
C1 0.232 -4.007 0.024
C2 0.072 -2.723 0.562
O3 -0.093 -2.523 1.618
C4 0.635 -1.417 -0.529
C5 0.425 -0.221 -0.008
C6 1.179 0.779 -1.088
C7 1.020 2.325 -0.205
C8 -0.446 2.685 -0.174
O9 -0.645 3.875 0.299
C10 -1.302 1.505 0.708
C11 -0.985 0.112 0.418
H12 -0.200 -4.727 0.770
H13 -0.645 -4.186 -0.788
H14 1.039 -4.323 -0.580
H15 1.655 -1.668 -0.837
H16 -0.050 -1.850 -1.331
H17 0.923 -0.302 0.988
H18 0.696 0.936 -1.743
H19 2.217 0.760 -0.771
H20 1.335 3.032 -0.981
H21 1.355 2.259 0.696
H22 -1.042 2.643 -1.097
H23 -1.590 4.109 0.539
H24 -2.438 2.064 0.919
H25 -0.681 1.695 1.655
H26 -1.412 -0.460 0.861
H27 -1.376 0.010 -0.715

Forces:
C1 -5.199 -4.712 -2.527
C2 5.718 2.091 -12.692
O3 -3.157 3.033 13.618
C4 -1.990 -11.167 -2.612
C5 1.278 6.880 3.138
C6 8.835 -0.353 22.535
C7 -4.027 -1.041 -8.815
C8 -3.188 -6.323 -0.868
O9 -1.479 5.369 3.190
C10 1.537 5.712 2.921
C11 6.136 11.089 -15.621
H12 1.374 0.202 -0.416
H13 1.594 0.791 1.328
H14 1.371 0.055 0.064
H15 -0.156 -0.029 0.294
H16 0.736 1.485 0.021
H17 0.825 0.956 -0.445
H18 -10.058 2.951 -16.371
H19 0.198 -0.843 -1.937
H20 1.305 0.183 0.995
H21 2.774 -0.030 5.227
H22 1.093 -0.579 -0.942
H23 1.785 -0.869 -0.632
H24 2.925 -2.435 -0.749
H25 -1.389 0.083 -0.267
H26 -8.394 -12.247 9.716
H27 -0.452 -0.250 1.848

C1=C[C@@H](C2CCC2)OOC1:

Energy above the relaxed shape: 1.547 eV

Positions:
C1 1.931 -1.601 -1.198
C2 1.201 -1.219 -0.202
C3 -0.137 -0.546 -0.259
C4 -0.207 0.761 0.409
C5 -1.601 1.445 0.502
C6 -1.330 1.796 1.913
C7 -0.203 0.810 2.018
O8 -0.325 -0.184 -1.685
O9 -0.168 -1.496 -2.386
C10 1.212 -1.617 -2.584
H11 2.922 -2.020 -1.124
H12 1.616 -1.144 0.805
H13 -0.888 -1.162 0.008
H14 0.505 1.423 0.068
H15 -1.904 2.332 -0.194
H16 -2.430 0.755 0.393
H17 -2.192 1.766 2.758
H18 -0.805 2.860 2.013
H19 -0.761 -0.223 2.312
H20 0.714 0.919 2.481
H21 1.381 -2.627 -3.032
H22 1.617 -0.811 -3.249

Forces:
C1 -0.328 -0.772 -3.256
C2 -0.430 1.486 3.518
C3 2.800 1.478 -3.653
C4 -1.697 0.037 2.452
C5 -1.137 1.385 -2.237
C6 -0.150 3.824 3.946
C7 -3.419 -4.546 -2.110
O8 -0.254 -1.156 0.542
O9 -0.225 0.762 -0.068
C10 1.583 -0.291 0.635
H11 0.097 0.160 0.116
H12 0.147 -0.477 -0.074
H13 -2.644 -2.065 1.007
H14 1.633 1.371 -1.005
H15 0.953 -1.569 1.037
H16 0.031 -0.474 0.050
H17 1.944 0.045 -2.073
H18 -1.445 -1.799 -0.335
H19 1.742 1.969 -0.249
H20 1.530 0.495 1.261
H21 -0.338 0.832 0.099
H22 -0.397 -0.697 0.395

[O-]/[O+]=C/c1cccs1:

Energy above the relaxed shape: 6.914 eV

Positions:
O1 3.823 -0.656 -1.085
O2 2.740 -0.161 -0.420
C3 1.685 -0.288 -0.787
C4 0.140 -0.039 -0.153
C5 -0.956 -0.274 -0.346
C6 -1.884 0.430 0.341
C7 -1.472 0.625 1.660
S8 0.362 0.533 1.580
H9 1.240 -0.622 -1.811
H10 -1.237 -0.342 -1.633
H11 -2.999 0.407 0.410
H12 -1.797 0.883 2.559

Forces:
O1 0.991 -0.191 -0.979
O2 8.030 1.507 5.247
C3 -16.061 -1.932 -6.491
C4 24.742 3.913 7.952
C5 -17.439 -2.932 -12.890
C6 -5.328 -0.018 6.583
C7 5.201 -0.421 -4.971
S8 -1.902 -0.251 -0.496
H9 2.471 -0.070 0.925
H10 0.607 -0.666 3.447
H11 0.839 -0.221 -1.566
H12 -2.151 1.282 3.236

C=CN[C@@H](C(=O)O)C1CCC1:

Energy above the relaxed shape: 0.601 eV

Positions:
C1 2.925 -1.553 -0.384
C2 2.665 -0.307 -0.800
N3 1.444 0.351 -0.727
C4 0.394 -0.215 0.080
C5 0.741 -0.353 1.556
O6 0.443 -1.289 2.247
O7 1.372 0.741 2.031
C8 -0.868 0.619 -0.044
C9 -2.161 0.098 0.621
C10 -3.037 0.535 -0.656
C11 -1.611 0.611 -1.397
H12 3.903 -1.970 -0.559
H13 2.195 -2.173 0.115
H14 3.436 0.275 -1.285
H15 1.523 1.351 -0.643
H16 0.183 -1.226 -0.271
H17 1.528 0.576 2.969
H18 -0.661 1.643 0.277
H19 -2.424 0.493 1.600
H20 -2.155 -0.990 0.669
H21 -3.310 1.622 -0.454
H22 -3.751 -0.009 -0.988
H23 -1.420 1.428 -2.088
H24 -1.448 -0.336 -1.913

Forces:
C1 -0.039 0.006 0.016
C2 -0.003 -0.035 0.011
N3 -0.042 0.003 0.016
C4 -0.059 -0.013 -0.038
C5 0.015 0.046 -0.003
O6 -0.002 -0.024 0.017
O7 -0.013 -0.019 -0.014
C8 -0.819 0.165 -0.210
C9 -0.764 -0.445 -0.693
C10 7.266 5.981 3.494
C11 -0.917 -0.655 -0.038
H12 0.021 -0.006 -0.004
H13 0.018 0.014 -0.014
H14 0.011 0.013 -0.009
H15 0.003 0.008 0.002
H16 0.004 -0.013 -0.007
H17 0.003 -0.001 0.008
H18 0.014 0.001 0.008
H19 -0.092 0.028 -0.053
H20 0.143 -0.050 0.155
H21 -0.245 -1.444 -0.432
H22 -4.601 -3.611 -2.163
H23 -0.103 0.020 0.009
H24 0.198 0.030 -0.056